Calculated bonds broken and formed (isolated molecules, 298.15 K, bond dissociation enthalpies in kJ/mol, from a machine-learned potential, ±2 kJ/mol):

C=CC(CO)SC=CO + [H][H] (hydrogen) → C=CC(S)CO + C=CO (vinyl alcohol): ΔH -23.9 kJ/mol
  broken: S-C in C=CC(CO)SC=CO 380.4, H-H in [H][H] (hydrogen) 435.4
  formed: S-H in C=CC(S)CO 366.4, C-H in C=CO (vinyl alcohol) 473.3

C=CC(Cl)SC=CS(C)(=O)=O + S (hydrogen sulfide) → CS(=O)(=O)C=CS + C=CC(S)Cl: ΔH 15.7 kJ/mol
  broken: C-S in C=CC(Cl)SC=CS(C)(=O)=O 370.2, S-H in S (hydrogen sulfide) 380.5
  formed: C-S in CS(=O)(=O)C=CS 367.3, S-H in C=CC(S)Cl 367.7